Distorted molecules, computed forces (eV/Å, ±0.009) and positions (Å). Atoms in the order of the SMILES, hydrogens last

C#CCC(=C)/C=C/C#N:

Energy above the relaxed shape: 1.12 eV

atom	Fx (eV/Å)	Fy (eV/Å)	Fz (eV/Å)	x (Å)	y (Å)	z (Å)
C1	0.16	4.39	-3.25	0.56	2.22	-2.68
C2	0.24	-5.57	4.42	0.49	1.30	-1.99
C3	-2.76	-0.69	-4.06	0.54	0.17	-1.01
C4	0.67	-4.99	3.61	-0.22	0.45	0.18
C5	-2.86	4.05	0.65	-0.72	1.56	0.55
C6	0.05	4.36	-1.50	-0.36	-0.75	1.26
C7	0.03	-1.27	-0.65	0.18	-1.92	1.02
C8	-0.01	-3.26	2.81	0.01	-2.93	1.98
N9	0.23	2.19	-2.12	-0.10	-3.78	2.80
H10	0.03	0.47	-0.44	0.58	3.08	-3.27
H11	1.81	-0.39	0.57	1.52	-0.16	-0.88
H12	0.99	1.41	0.73	0.00	-0.74	-1.53
H13	0.48	-0.44	-0.12	-1.33	1.70	1.45
H14	0.58	0.04	0.01	-0.83	2.40	-0.12
H15	0.34	-0.48	-0.97	-0.83	-0.45	2.23
H16	0.03	0.18	0.31	0.62	-2.20	0.06

OB(O)CC(=S)OCc1ccco1:

Energy above the relaxed shape: 9.02 eV

atom	Fx (eV/Å)	Fy (eV/Å)	Fz (eV/Å)	x (Å)	y (Å)	z (Å)
O1	-0.27	-1.49	-3.93	-3.13	-2.82	-0.52
B2	0.86	-1.33	-6.45	-1.88	-2.94	-0.92
O3	1.51	1.62	5.16	-1.74	-3.41	-2.46
C4	2.58	-12.64	-9.06	-0.56	-2.39	-0.24
C5	-0.17	14.14	10.85	-0.80	-1.44	0.51
S6	0.55	-0.66	-2.18	-1.75	-1.29	1.95
O7	-0.96	1.65	1.27	0.11	-0.43	0.21
C8	1.25	-6.53	3.45	0.07	1.03	1.14
C9	5.86	3.61	-5.71	0.89	2.00	0.71
C10	16.81	-12.59	4.47	0.82	3.12	-0.21
C11	-6.21	0.01	-0.59	2.14	3.48	-0.42
C12	9.07	-4.88	3.20	2.91	2.68	0.13
O13	-2.09	-2.17	3.13	2.28	1.70	0.68
H14	-0.49	1.56	5.50	-3.04	-2.63	0.35
H15	-1.60	-0.45	-0.53	-2.61	-3.64	-2.70
H16	-0.51	-0.42	0.12	-0.09	-3.18	0.35
H17	-0.97	0.61	0.40	0.24	-2.29	-1.02
H18	-0.57	0.19	-2.00	0.29	0.69	2.22
H19	-5.05	1.07	-0.22	-0.85	1.30	0.98
H20	-18.75	10.17	-1.47	0.08	3.48	-0.21
H21	2.28	7.85	-4.31	2.27	4.28	-0.85
H22	-3.13	0.68	-1.08	4.10	2.57	0.34

CCC[C@@H](F)[S@@](C)=O:

Energy above the relaxed shape: 4.10 eV

atom	Fx (eV/Å)	Fy (eV/Å)	Fz (eV/Å)	x (Å)	y (Å)	z (Å)
C1	-7.17	4.12	-4.70	-0.08	2.22	-1.90
C2	-2.44	-6.38	3.28	-0.24	1.60	-0.71
C3	-0.25	1.02	-8.95	-0.61	0.04	-0.65
C4	-1.07	1.93	3.44	-0.56	-0.78	0.49
F5	-0.31	-2.29	-0.86	-1.15	-1.95	0.31
S6	-5.50	3.28	6.52	1.19	-0.85	1.09
C7	4.82	2.45	2.11	0.67	-2.15	2.30
O8	4.01	-3.10	-4.91	2.06	-1.32	0.13
H9	2.36	-1.51	-2.34	0.44	1.80	-2.64
H10	2.63	-0.96	0.92	-1.26	2.34	-2.43
H11	1.33	1.12	0.46	-0.07	3.28	-1.89
H12	5.94	0.06	2.82	0.61	1.51	-0.26
H13	-2.35	2.23	1.57	-0.80	1.93	0.06
H14	1.22	0.06	1.49	-1.61	-0.07	-1.25
H15	-1.07	1.06	1.61	0.09	-0.49	-1.48
H16	1.58	-0.22	0.32	-1.27	-0.28	1.23
H17	-1.24	0.28	-0.08	-0.03	-1.85	3.04
H18	-1.30	0.07	-1.11	1.63	-2.31	2.94
H19	-1.18	-3.22	-1.59	0.56	-2.95	1.71

C=C(/C=C\c1ccc(C#N)cc1)COC:

Energy above the relaxed shape: 0.34 eV

atom	Fx (eV/Å)	Fy (eV/Å)	Fz (eV/Å)	x (Å)	y (Å)	z (Å)
C1	-0.10	-0.20	0.06	3.70	-0.83	-0.82
C2	-0.12	1.55	-0.24	2.39	-0.74	-0.58
C3	3.98	-4.28	-0.85	1.61	-1.84	-0.10
C4	-2.45	0.60	0.86	0.43	-2.08	0.37
C5	-0.33	-0.05	0.13	-0.57	-1.04	0.69
C6	0.00	-0.02	-0.02	-0.32	-0.06	1.65
C7	0.01	0.01	0.01	-1.28	0.88	1.98
C8	-0.04	0.01	-0.02	-2.53	0.85	1.35
C9	0.02	-0.03	-0.01	-3.53	1.82	1.69
N10	-0.01	0.02	0.00	-4.34	2.60	1.95
C11	-0.01	0.02	0.00	-2.80	-0.14	0.40
C12	-0.01	0.02	0.02	-1.83	-1.08	0.08
C13	0.20	0.31	-0.15	1.67	0.55	-0.85
O14	0.01	-0.01	0.01	0.58	0.31	-1.71
C15	-0.01	-0.02	0.02	-0.22	1.46	-1.85
H16	-0.06	0.00	0.00	4.26	0.01	-1.20
H17	0.00	-0.03	0.02	4.24	-1.75	-0.64
H18	-1.26	2.06	0.22	2.25	-2.85	-0.21
H19	0.20	0.01	-0.07	0.10	-3.09	0.57
H20	0.00	0.00	0.01	0.64	-0.05	2.15
H21	0.00	0.00	0.00	-1.08	1.64	2.72
H22	-0.01	0.01	0.00	-3.77	-0.16	-0.08
H23	0.00	0.00	0.00	-2.04	-1.84	-0.66
H24	0.01	-0.01	0.00	1.31	1.00	0.09
H25	-0.04	0.04	0.00	2.37	1.26	-1.31
H26	0.00	0.00	0.01	-1.03	1.21	-2.53
H27	0.00	0.00	-0.01	-0.64	1.77	-0.88
H28	0.00	0.01	0.00	0.36	2.30	-2.26

C=CC[C@@H]1C[C@H]1/C=C\c1cccs1:

Energy above the relaxed shape: 0.17 eV

atom	Fx (eV/Å)	Fy (eV/Å)	Fz (eV/Å)	x (Å)	y (Å)	z (Å)
C1	0.02	-0.04	-0.01	1.90	1.68	-0.48
C2	-0.02	0.00	-0.01	0.94	2.58	-0.65
C3	0.03	0.00	-0.02	-0.38	2.34	-1.33
C4	-0.02	0.01	-0.01	-0.54	0.96	-1.90
C5	0.00	0.02	0.02	-1.90	0.37	-2.05
C6	0.00	0.00	0.00	-0.97	-0.17	-0.99
C7	-0.01	0.01	-0.03	-0.38	-1.50	-1.16
C8	0.03	-0.04	0.02	0.11	-2.30	-0.20
C9	0.00	-0.03	0.01	0.20	-2.01	1.22
C10	0.03	0.15	0.00	0.40	-0.82	1.88
C11	0.38	1.99	1.71	0.46	-0.97	3.29
C12	0.02	0.07	0.08	0.30	-2.27	3.69
S13	0.00	0.00	-0.01	0.09	-3.31	2.35
H14	0.00	0.02	0.00	1.80	0.66	-0.83
H15	0.00	0.00	0.00	2.83	1.94	0.02
H16	0.00	0.02	0.01	1.10	3.59	-0.28
H17	-0.02	0.01	0.01	-1.18	2.53	-0.61
H18	0.00	-0.01	0.01	-0.51	3.09	-2.12
H19	0.00	0.00	0.00	0.19	0.69	-2.66
H20	0.00	-0.01	0.00	-2.75	0.95	-1.72
H21	0.00	-0.01	-0.01	-2.09	-0.27	-2.90
H22	-0.01	0.00	0.01	-1.20	0.12	0.03
H23	0.00	0.00	0.01	-0.35	-1.87	-2.18
H24	-0.01	0.02	0.01	0.46	-3.28	-0.50
H25	0.00	-0.02	0.00	0.55	0.12	1.38
H26	-0.42	-2.15	-1.81	0.63	-0.07	4.05
H27	0.00	-0.01	0.01	0.30	-2.66	4.69

O=C(O)Cc1ccc(CCO)cc1:

Energy above the relaxed shape: 10.06 eV

atom	Fx (eV/Å)	Fy (eV/Å)	Fz (eV/Å)	x (Å)	y (Å)	z (Å)
O1	4.83	-5.55	1.94	-0.62	4.24	-1.59
C2	-6.10	6.44	-6.73	0.27	3.20	-1.63
O3	1.63	-1.58	3.48	0.42	2.86	-3.02
C4	-1.61	2.41	3.83	1.16	2.48	-0.76
C5	0.27	8.38	2.22	0.57	1.16	-0.35
C6	5.86	-13.21	-9.38	0.80	0.14	-1.00
C7	-6.10	12.88	7.89	0.35	-1.31	-0.84
C8	10.25	15.55	-7.34	-0.78	-1.34	0.24
C9	-11.20	-17.37	3.45	-1.09	-2.38	0.76
C10	4.91	-5.60	-2.07	-0.59	-2.95	1.98
O11	-1.72	3.75	-0.32	1.02	-3.40	1.66
C12	-2.49	5.81	-0.59	-0.91	-0.19	1.01
C13	-4.61	-1.54	5.29	-0.35	1.13	0.58
H14	-1.09	1.05	-0.55	-0.15	3.46	-3.45
H15	-0.29	-1.81	-0.72	1.30	3.27	0.08
H16	2.54	-0.73	-1.44	2.06	2.48	-1.23
H17	-2.72	0.16	2.74	1.71	0.17	-1.94
H18	3.24	-7.26	-4.84	0.69	-2.02	-1.30
H19	2.28	-0.08	-0.10	-2.32	-2.34	0.98
H20	0.37	-0.79	1.43	-1.18	-3.08	-0.13
H21	0.18	2.65	3.27	-0.52	-2.29	2.72
H22	-1.08	1.47	-0.51	-0.77	-4.01	2.30
H23	-0.54	-2.37	0.81	1.37	-2.49	1.33
H24	2.56	-1.05	-1.28	-1.88	-0.01	1.70
H25	0.62	-1.61	-0.47	-0.73	2.09	1.05

CC(C)[C@@H](O)/C=C\C(=O)S(C)(=O)=O:

Energy above the relaxed shape: 0.35 eV

atom	Fx (eV/Å)	Fy (eV/Å)	Fz (eV/Å)	x (Å)	y (Å)	z (Å)
C1	0.00	-0.03	-0.03	1.14	2.92	-1.05
C2	-0.10	0.01	0.12	-0.13	2.07	-1.02
C3	0.02	0.01	-0.01	-0.91	2.30	0.26
C4	-3.37	0.48	4.69	0.21	0.59	-1.22
O5	0.03	-0.02	0.16	0.94	0.15	-0.08
C6	-0.12	0.00	0.06	-1.02	-0.23	-1.44
C7	-0.02	-0.02	-0.01	-1.51	-1.13	-0.58
C8	0.00	0.01	0.01	-0.93	-1.46	0.74
O9	0.01	0.00	0.00	-1.29	-1.06	1.81
S10	-0.02	-0.02	0.01	0.28	-2.86	0.71
C11	0.00	0.05	-0.03	0.85	-2.91	2.38
O12	0.00	0.00	-0.01	1.40	-2.56	-0.15
O13	0.01	0.01	0.00	-0.51	-4.03	0.44
H14	0.01	0.01	0.00	0.90	3.97	-0.96
H15	0.00	-0.01	0.01	1.79	2.64	-0.22
H16	0.01	0.01	0.00	1.69	2.77	-1.98
H17	0.00	0.01	-0.01	-0.76	2.36	-1.88
H18	-0.01	0.00	0.00	-1.83	1.72	0.29
H19	0.00	0.02	0.01	-1.17	3.36	0.36
H20	-0.01	0.00	-0.01	-0.31	2.02	1.13
H21	3.52	-0.46	-4.98	0.76	0.52	-2.01
H22	0.02	-0.01	-0.01	1.39	-0.67	-0.31
H23	0.01	-0.01	0.01	-1.56	-0.05	-2.36
H24	0.02	0.00	0.00	-2.42	-1.67	-0.81
H25	-0.02	-0.01	0.02	0.00	-3.04	3.04
H26	-0.01	-0.01	0.01	1.37	-1.98	2.59
H27	0.02	-0.02	0.00	1.52	-3.76	2.43